Bond dissociation enthalpy by substituent (computed, gas phase, 298.15 K, machine-learned potential, ±0.6 kcal/mol)

| substituent | molecule | product | bond dissociation enthalpy (kcal/mol) |
| --- | --- | --- | --- |
| H | C=CCOC(=O)CC(F)F | C=CCOC(=O)[CH]C(F)F + [H] | 98.3 |
| fluoro | C=CC(F)OC(=O)CC(F)F | C=CC(F)OC(=O)[CH]C(F)F + [H] | 98.5 |
| chloromethyl | C=CC(CCl)OC(=O)CC(F)F | C=CC(CCl)OC(=O)[CH]C(F)F + [H] | 98.5 |
| trimethylsilyl | C=CC(OC(=O)CC(F)F)[Si](C)(C)C | C=CC(OC(=O)[CH]C(F)F)[Si](C)(C)C + [H] | 98.7 |
| trifluoromethyl | C=CC(OC(=O)CC(F)F)C(F)(F)F | C=CC(OC(=O)[CH]C(F)F)C(F)(F)F + [H] | 98.7 |
| trifluoromethoxy | C=CC(OC(=O)CC(F)F)OC(F)(F)F | C=CC(OC(=O)[CH]C(F)F)OC(F)(F)F + [H] | 98.8 |
| amino | C=CC(N)OC(=O)CC(F)F | C=CC(N)OC(=O)[CH]C(F)F + [H] | 99.2 |

| substituent | molecule | product | bond dissociation enthalpy (kcal/mol) |
| --- | --- | --- | --- |
| acetamido | CC(=O)NCC(O)[Si](C)(C)C | CC(=O)NC[C](O)[Si](C)(C)C + [H] | 86.1 |
| 2-oxopropyl | CC(=O)CCC(O)[Si](C)(C)C | CC(=O)CC[C](O)[Si](C)(C)C + [H] | 86.1 |
| methylsulfonyl | C[Si](C)(C)C(O)CS(C)(=O)=O | C[Si](C)(C)[C](O)CS(C)(=O)=O + [H] | 86.5 |
| tert-butyl | CC(C)(C)CC(O)[Si](C)(C)C | CC(C)(C)C[C](O)[Si](C)(C)C + [H] | 86.6 |
| benzyl | C[Si](C)(C)C(O)CCc1ccccc1 | C[Si](C)(C)[C](O)CCc1ccccc1 + [H] | 86.9 |
| aminomethyl | C[Si](C)(C)C(O)CCN | C[Si](C)(C)[C](O)CCN + [H] | 86.9 |
| methylthio | CSCC(O)[Si](C)(C)C | CSC[C](O)[Si](C)(C)C + [H] | 87.0 |
| dimethylphosphino | CP(C)CC(O)[Si](C)(C)C | CP(C)C[C](O)[Si](C)(C)C + [H] | 87.2 |
| hydroxymethyl | C[Si](C)(C)C(O)CCO | C[Si](C)(C)[C](O)CCO + [H] | 87.5 |
| allyl | C=CCCC(O)[Si](C)(C)C | C=CCC[C](O)[Si](C)(C)C + [H] | 87.8 |
| 2-hydroxyethyl | C[Si](C)(C)C(O)CCCO | C[Si](C)(C)[C](O)CCCO + [H] | 88.0 |
| mercapto | C[Si](C)(C)C(O)CS | C[Si](C)(C)[C](O)CS + [H] | 88.0 |
| fluoromethyl | C[Si](C)(C)C(O)CCF | C[Si](C)(C)[C](O)CCF + [H] | 88.0 |
| cyclobutyl | C[Si](C)(C)C(O)CC1CCC1 | C[Si](C)(C)[C](O)CC1CCC1 + [H] | 88.1 |
| isopropenyl | C=C(C)CC(O)[Si](C)(C)C | C=C(C)C[C](O)[Si](C)(C)C + [H] | 88.1 |
| nitro | C[Si](C)(C)C(O)C[N+](=O)[O-] | C[Si](C)(C)[C](O)C[N+](=O)[O-] + [H] | 88.3 |
| H | CC(O)[Si](C)(C)C | C[C](O)[Si](C)(C)C + [H] | 88.4 |
| methoxy | COCC(O)[Si](C)(C)C | COC[C](O)[Si](C)(C)C + [H] | 88.7 |
| vinyl | C=CCC(O)[Si](C)(C)C | C=CC[C](O)[Si](C)(C)C + [H] | 88.7 |
| methoxycarbonyl | COC(=O)CC(O)[Si](C)(C)C | COC(=O)C[C](O)[Si](C)(C)C + [H] | 88.8 |
| 4-aminophenyl | C[Si](C)(C)C(O)Cc1ccc(N)cc1 | C[Si](C)(C)[C](O)Cc1ccc(N)cc1 + [H] | 89.1 |
| 4-methylphenyl | Cc1ccc(CC(O)[Si](C)(C)C)cc1 | Cc1ccc(C[C](O)[Si](C)(C)C)cc1 + [H] | 89.2 |
| phenyl | C[Si](C)(C)C(O)Cc1ccccc1 | C[Si](C)(C)[C](O)Cc1ccccc1 + [H] | 89.3 |
| 4-methoxyphenyl | COc1ccc(CC(O)[Si](C)(C)C)cc1 | COc1ccc(C[C](O)[Si](C)(C)C)cc1 + [H] | 89.4 |
| 4-chlorophenyl | C[Si](C)(C)C(O)Cc1ccc(Cl)cc1 | C[Si](C)(C)[C](O)Cc1ccc(Cl)cc1 + [H] | 89.4 |
| ethynyl | C#CCC(O)[Si](C)(C)C | C#CC[C](O)[Si](C)(C)C + [H] | 89.7 |

| substituent | molecule | product | bond dissociation enthalpy (kcal/mol) |
| --- | --- | --- | --- |
| vinyl | C=CCNc1cccc(S(C)(=O)=O)c1 | [CH2]C=C + CS(=O)(=O)c1cccc([NH])c1 | 60.8 |
| ethynyl | C#CCNc1cccc(S(C)(=O)=O)c1 | C#C[CH2] + CS(=O)(=O)c1cccc([NH])c1 | 62.3 |
| phenyl | CS(=O)(=O)c1cccc(NCc2ccccc2)c1 | CS(=O)(=O)c1cccc([NH])c1 + [CH2]c1ccccc1 | 63.9 |
| cyano | CS(=O)(=O)c1cccc(NCC#N)c1 | CS(=O)(=O)c1cccc([NH])c1 + [CH2]C#N | 65.3 |
| methylthio | CSCNc1cccc(S(C)(=O)=O)c1 | [CH2]SC + CS(=O)(=O)c1cccc([NH])c1 | 68.4 |
| formyl | CS(=O)(=O)c1cccc(NCC=O)c1 | CS(=O)(=O)c1cccc([NH])c1 + [CH2]C=O | 68.9 |
| mercapto | CS(=O)(=O)c1cccc(NCS)c1 | CS(=O)(=O)c1cccc([NH])c1 + [CH2]S | 70.0 |
| dimethylamino | CN(C)CNc1cccc(S(C)(=O)=O)c1 | [CH2]N(C)C + CS(=O)(=O)c1cccc([NH])c1 | 70.3 |
| acetyl | CC(=O)CNc1cccc(S(C)(=O)=O)c1 | [CH2]C(C)=O + CS(=O)(=O)c1cccc([NH])c1 | 71.1 |
| amino | CS(=O)(=O)c1cccc(NCN)c1 | CS(=O)(=O)c1cccc([NH])c1 + [CH2]N | 71.3 |
| carboxy | CS(=O)(=O)c1cccc(NCC(=O)O)c1 | CS(=O)(=O)c1cccc([NH])c1 + [CH2]C(=O)O | 71.4 |
| methoxycarbonyl | COC(=O)CNc1cccc(S(C)(=O)=O)c1 | [CH2]C(=O)OC + CS(=O)(=O)c1cccc([NH])c1 | 71.8 |
| carbamoyl | CS(=O)(=O)c1cccc(NCC(N)=O)c1 | CS(=O)(=O)c1cccc([NH])c1 + [CH2]C(N)=O | 73.0 |
| acetamido | CC(=O)NCNc1cccc(S(C)(=O)=O)c1 | [CH2]NC(C)=O + CS(=O)(=O)c1cccc([NH])c1 | 73.5 |
| cyclopropyl | CS(=O)(=O)c1cccc(NCC2CC2)c1 | CS(=O)(=O)c1cccc([NH])c1 + [CH2]C1CC1 | 73.5 |
| H | CNc1cccc(S(C)(=O)=O)c1 | [CH3] + CS(=O)(=O)c1cccc([NH])c1 | 74.4 |
| methyl | CCNc1cccc(S(C)(=O)=O)c1 | [CH2]C + CS(=O)(=O)c1cccc([NH])c1 | 75.3 |
| ethyl | CCCNc1cccc(S(C)(=O)=O)c1 | [CH2]CC + CS(=O)(=O)c1cccc([NH])c1 | 75.6 |
| trifluoromethyl | CS(=O)(=O)c1cccc(NCC(F)(F)F)c1 | CS(=O)(=O)c1cccc([NH])c1 + [CH2]C(F)(F)F | 75.7 |
| tert-butyl | CC(C)(C)CNc1cccc(S(C)(=O)=O)c1 | [CH2]C(C)(C)C + CS(=O)(=O)c1cccc([NH])c1 | 76.0 |
| methoxy | COCNc1cccc(S(C)(=O)=O)c1 | [CH2]OC + CS(=O)(=O)c1cccc([NH])c1 | 76.2 |
| isopropyl | CC(C)CNc1cccc(S(C)(=O)=O)c1 | [CH2]C(C)C + CS(=O)(=O)c1cccc([NH])c1 | 76.2 |
| chloro | CS(=O)(=O)c1cccc(NCCl)c1 | CS(=O)(=O)c1cccc([NH])c1 + [CH2]Cl | 76.5 |
| hydroxy | CS(=O)(=O)c1cccc(NCO)c1 | CS(=O)(=O)c1cccc([NH])c1 + [CH2]O | 76.5 |
| hydroxymethyl | CS(=O)(=O)c1cccc(NCCO)c1 | CS(=O)(=O)c1cccc([NH])c1 + [CH2]CO | 76.8 |
| methylsulfonyl | CS(=O)(=O)CNc1cccc(S(C)(=O)=O)c1 | [CH2]S(C)(=O)=O + CS(=O)(=O)c1cccc([NH])c1 | 77.2 |
| nitro | CS(=O)(=O)c1cccc(NC[N+](=O)[O-])c1 | CS(=O)(=O)c1cccc([NH])c1 + [CH2][N+](=O)[O-] | 77.3 |
| aminomethyl | CS(=O)(=O)c1cccc(NCCN)c1 | CS(=O)(=O)c1cccc([NH])c1 + [CH2]CN | 77.9 |
| bromo | CS(=O)(=O)c1cccc(NCBr)c1 | CS(=O)(=O)c1cccc([NH])c1 + [CH2]Br | 78.1 |
| acetoxy | CC(=O)OCNc1cccc(S(C)(=O)=O)c1 | [CH2]OC(C)=O + CS(=O)(=O)c1cccc([NH])c1 | 80.0 |
| fluoro | CS(=O)(=O)c1cccc(NCF)c1 | CS(=O)(=O)c1cccc([NH])c1 + [CH2]F | 82.3 |